**Bond lengths and angles of C1Cc2nnnc(OC[C@]34NCCC[C@H]3CCS4)c2C1 (calculated, isolated molecules, atoms numbered as in the SMILES, hydrogens last)**

| bond | length (Å) |
| --- | --- |
| C1-C2 | 1.542 |
| C2-C3 | 1.501 |
| C3:N4 | 1.339 |
| N4:N5 | 1.316 |
| N5:N6 | 1.329 |
| N6:C7 | 1.331 |
| C7-O8 | 1.335 |
| O8-C9 | 1.447 |
| C9-C10 | 1.520 |
| C10-N11 | 1.451 |
| N11-C12 | 1.458 |
| C12-C13 | 1.522 |
| C13-C14 | 1.521 |
| C14-C15 | 1.529 |
| C15-C16 | 1.524 |
| C16-C17 | 1.533 |
| C17-S18 | 1.821 |
| C7:C19 | 1.386 |
| C19-C20 | 1.498 |
| C20-C1 | 1.547 |
| C19:C3 | 1.375 |
| C15-C10 | 1.543 |
| S18-C10 | 1.841 |

| angle | value (degrees) |
| --- | --- |
| C2-C1-C20 | 105.9 |
| C1-C2-C3 | 102.4 |
| C2-C3-N4 | 125.1 |
| C2-C3-C19 | 111.0 |
| N4-C3-C19 | 124.0 |
| C3-N4-N5 | 117.9 |
| N4-N5-N6 | 121.9 |
| N5-N6-C7 | 120.6 |
| N6-C7-O8 | 119.4 |
| N6-C7-C19 | 121.0 |
| O8-C7-C19 | 119.5 |
| C7-O8-C9 | 116.9 |
| O8-C9-C10 | 107.2 |
| C9-C10-N11 | 107.2 |